Calculated electron affinities of radicals (isolated molecules, 298.15 K, from a machine-learned potential, ±2 kJ/mol)

radical: anion; electron affinity (kJ/mol)
O=C(O)c1cccc(CC[S])c1: O=C(O)c1cccc(CC[S-])c1; 225
[O]C(=O)c1cccc(CCS)c1: O=C([O-])c1cccc(CCS)c1; 358
[O]C(=O)c1cccc(CCF)c1: O=C([O-])c1cccc(CCF)c1; 360